Geometry, computed (isolated molecules, Å, at the energy minimum)

O=Cc1ccc2ccc(Br)nc2c1, C10H6BrNO

Rotational constants (GHz): 1.817, 0.252, 0.221

19
O=Cc1ccc2ccc(Br)nc2c1 C10H6BrNO
O -2.11 2.97 -2.38
C -1.25 2.83 -1.54
C -0.84 1.51 -1.00
C -1.47 0.33 -1.45
C -1.09 -0.88 -0.94
C -0.07 -0.96 0.05
C 0.36 -2.18 0.61
C 1.34 -2.18 1.56
C 1.89 -0.92 1.93
Br 3.26 -0.93 3.24
N 1.54 0.23 1.45
C 0.55 0.23 0.50
C 0.15 1.47 -0.04
H -0.71 3.69 -1.13
H -2.24 0.41 -2.20
H -1.56 -1.79 -1.28
H -0.10 -3.11 0.29
H 1.70 -3.08 2.03
H 0.64 2.37 0.31

N#Cc1ccc(COCOC[SiH3])cc1, C10H13NO2Si

Rotational constants (GHz): 1.684, 0.217, 0.206

27
N#Cc1ccc(COCOC[SiH3])cc1 C10H13NO2Si
N 5.80 -1.26 -2.18
C 4.73 -0.89 -1.94
C 3.40 -0.43 -1.65
C 3.21 0.86 -1.15
C 1.92 1.30 -0.86
C 0.82 0.46 -1.06
C -0.56 0.95 -0.75
O -0.66 1.53 0.55
C -0.52 0.59 1.58
O -1.55 -0.36 1.58
C -2.82 0.21 1.91
Si -4.11 -1.15 1.76
C 1.03 -0.83 -1.55
C 2.31 -1.28 -1.85
H 4.06 1.51 -0.99
H 1.76 2.29 -0.46
H -1.28 0.14 -0.85
H -0.84 1.75 -1.44
H 0.40 0.01 1.47
H -0.52 1.17 2.50
H -3.06 1.04 1.24
H -2.80 0.62 2.93
H -3.80 -2.26 2.67
H -4.14 -1.64 0.37
H -5.43 -0.58 2.10
H 0.19 -1.49 -1.69
H 2.47 -2.27 -2.23